Enthalpies of isomers of C9H13NO2, calculated (isolated molecules, 298.15 K, from a machine-learned potential, ±0.2 kcal/mol)

isomer: ΔH relative to the lowest isomer listed (kcal/mol)
- C=C/C=C(/C(=O)C(C)=O)N(C)C: 0.1
- C=C/C=C(\C(=O)C(C)=O)N(C)C: 0.0